**Bond strengths (computed, gas phase, 298.15 K, machine-learned potential, ±0.02 eV)**

**CSC(C)(C)CCO**

bond,radicals formed,bond dissociation enthalpy (eV)
C-S,C[S] + C[C](C)CCO,3.056
C-S,[CH3] + CC(C)([S])CCO,3.187
C-C,CS[C](C)CCO + [CH3],3.511
C-C,CS[C](C)C + [CH2]CO,3.550
C-C,[CH2]C(C)(C)SC + [CH2]O,3.675
C-H,CSC(C)(C)C[CH]O + [H],4.022
C-H,[CH2]SC(C)(C)CCO + [H],4.041
C-O,[CH2]CC(C)(C)SC + [OH],4.051
C-H,CSC(C)(C)[CH]CO + [H],4.270
C-H,[CH2]C(C)(CCO)SC + [H],4.347
O-H,CSC(C)(C)CC[O] + [H],4.544

**CSC(C)(C)CCl**

bond,radicals formed,bond dissociation enthalpy (eV)
C-S,C[S] + C[C](C)CCl,2.969
C-S,[CH3] + CC(C)([S])CCl,3.196
C-C,CS[C](C)CCl + [CH3],3.527
C-C,CS[C](C)C + [CH2]Cl,3.547
C-Cl,[CH2]C(C)(C)SC + [Cl],3.643
C-H,[CH2]SC(C)(C)CCl + [H],4.064
C-H,CSC(C)(C)[CH]Cl + [H],4.210
C-H,[CH2]C(C)(CCl)SC + [H],4.375

**CSC(C)(C)CN(C)C**

bond,radicals formed,bond dissociation enthalpy (eV)
C-S,C[S] + C[C](C)CN(C)C,2.962
C-C,CS[C](C)C + [CH2]N(C)C,3.131
C-S,[CH3] + CN(C)CC(C)(C)[S],3.177
C-N,C[N]CC(C)(C)SC + [CH3],3.286
C-N,[CH2]C(C)(C)SC + C[N]C,3.312
C-C,CS[C](C)CN(C)C + [CH3],3.463
C-H,CSC(C)(C)[CH]N(C)C + [H],3.920
C-H,[CH2]N(C)CC(C)(C)SC + [H],3.955
C-H,[CH2]SC(C)(C)CN(C)C + [H],4.041
C-H,[CH2]C(C)(CN(C)C)SC + [H],4.365

**CSC(C)(C)CS**

bond,radicals formed,bond dissociation enthalpy (eV)
C-S,C[S] + C[C](C)CS,3.003
C-S,[CH3] + CC(C)([S])CS,3.198
C-S,[CH2]C(C)(C)SC + [SH],3.216
C-C,CS[C](C)C + [CH2]S,3.333
C-C,CS[C](C)CS + [CH3],3.513
S-H,CSC(C)(C)C[S] + [H],3.779
C-H,CSC(C)(C)[CH]S + [H],3.979
C-H,[CH2]SC(C)(C)CS + [H],4.060
C-H,[CH2]C(C)(CS)SC + [H],4.393

**CSC(C)(C)C[N+](=O)[O-]**

bond,radicals formed,bond dissociation enthalpy (eV)
C-N,[CH2]C(C)(C)SC + O=[N+][O-],2.600
C-S,C[S] + C[C](C)C[N+](=O)[O-],2.974
C-S,[CH3] + CC(C)([S])C[N+](=O)[O-],3.226
C-C,CS[C](C)C[N+](=O)[O-] + [CH3],3.481
C-C,CS[C](C)C + [CH2][N+](=O)[O-],3.586
C-H,[CH2]SC(C)(C)C[N+](=O)[O-] + [H],4.073
C-H,CSC(C)(C)[CH][N+](=O)[O-] + [H],4.200
C-H,[CH2]C(C)(C[N+](=O)[O-])SC + [H],4.398

**CSCC(C)(C)Br**

bond,radicals formed,bond dissociation enthalpy (eV)
C-Br,CSC[C](C)C + [Br],2.999
C-S,C[S] + [CH2]C(C)(C)Br,3.058
C-S,[CH3] + CC(C)(Br)C[S],3.157
C-C,[CH2]SC + C[C](C)Br,3.469
C-C,CSC[C](C)Br + [CH3],3.771
C-H,CS[CH]C(C)(C)Br + [H],3.908
C-H,[CH2]SCC(C)(C)Br + [H],4.060
C-H,[CH2]C(C)(Br)CSC + [H],4.319

**CSCC(C)(C)CO**

bond,radicals formed,bond dissociation enthalpy (eV)
C-S,[CH3] + CC(C)(CO)C[S],3.174
C-S,C[S] + [CH2]C(C)(C)CO,3.204
C-C,[CH2]SC + C[C](C)CO,3.495
C-C,CSC[C](C)C + [CH2]O,3.631
C-C,CSC[C](C)CO + [CH3],3.775
C-H,CS[CH]C(C)(C)CO + [H],4.021
C-H,[CH2]SCC(C)(C)CO + [H],4.071
C-O,[CH2]C(C)(C)CSC + [OH],4.178
C-H,CSCC(C)(C)[CH]O + [H],4.187
C-H,[CH2]C(C)(CO)CSC + [H],4.442
O-H,CSCC(C)(C)C[O] + [H],4.541

**CSCC(C)(C)Cl**

bond,radicals formed,bond dissociation enthalpy (eV)
C-S,C[S] + [CH2]C(C)(C)Cl,3.129
C-S,[CH3] + CC(C)(Cl)C[S],3.154
C-C,[CH2]SC + C[C](C)Cl,3.428
C-Cl,CSC[C](C)C + [Cl],3.613
C-C,CSC[C](C)Cl + [CH3],3.734
C-H,CS[CH]C(C)(C)Cl + [H],3.980
C-H,[CH2]SCC(C)(C)Cl + [H],4.060
C-H,[CH2]C(C)(Cl)CSC + [H],4.421